**Geometry (computed, gas phase, Å, at the energy minimum)**

22
C8H12O2
H 3.430 0.655 -0.403
C -1.743 -0.768 -1.203
H 0.381 1.191 -1.558
C 3.073 -1.042 1.290
H 1.977 0.543 2.081
H -0.809 -0.514 0.735
O 2.651 1.212 -0.533
H 0.993 -0.806 1.566
C -0.905 0.055 -0.190
H -1.566 -0.406 -2.216
H -3.410 -0.742 0.212
H -3.826 0.124 -1.277
C 1.837 -0.185 1.271
C -2.125 1.006 -0.065
O 3.968 -0.985 0.477
H -1.638 -1.851 -1.188
H -2.345 1.425 0.914
C 1.577 0.532 -0.022
C -3.015 -0.135 -0.601
H 3.147 -1.743 2.138
C 0.394 0.619 -0.636
H -2.046 1.815 -0.791
SMILES: O=CC/C(O)=C\C1CCC1